Bond strengths of CN(C)c1ccc2nc(C(F)(F)F)[nH]c2c1 (calculated, gas phase, 298.15 K, machine-learned potential, ±3 kJ/mol)

bond: radicals formed, bond dissociation enthalpy (kJ/mol)
- C-N: [CH3] + C[N]c1ccc2nc(C(F)(F)F)[nH]c2c1, 287.9
- C-N: C[N]C + FC(F)(F)c1nc2cc[c]cc2[nH]1, 395.5
- C-C: CN(C)c1ccc2n[c][nH]c2c1 + F[C](F)F, 464.2
- C-F: CN(C)c1ccc2nc([C](F)F)[nH]c2c1 + [F], 495.7
- C-H: [CH2]N(C)c1ccc2nc(C(F)(F)F)[nH]c2c1 + [H], 376.6
- C-H: CN(C)c1[c]cc2nc(C(F)(F)F)[nH]c2c1 + [H], 465.9
- C-H: CN(C)c1c[c]c2nc(C(F)(F)F)[nH]c2c1 + [H], 479.0
- N-H: CN(C)c1ccc2c(c1)[N]C(C(F)(F)F)=N2 + [H], 370.2
- C-H: CN(C)c1[c]c2[nH]c(C(F)(F)F)nc2cc1 + [H], 472.5